**Enthalpies of homolysis (computed, gas phase, 298.15 K, some bonds left out, from a machine-learned potential, ±0.02 eV)**

**COC(=O)n1cccn1**

bond: radicals formed, enthalpy of homolysis (eV)
- C-O: [CH3] + [O]C(=O)n1cccn1, 3.873
- C-O: C[O] + O=[C]n1cccn1, 4.405
- C-N: CO[C]=O + C1=C[N]N=C1, 4.368
- C-H: [CH2]OC(=O)n1cccn1 + [H], 4.342
- C-H: COC(=O)n1[c]ccn1 + [H], 5.263
- C-H: COC(=O)n1c[c]cn1 + [H], 5.234
- C-H: COC(=O)n1cc[c]n1 + [H], 5.072

**COC(=O)n1ccnn1**

- C-O: [CH3] + [O]C(=O)n1ccnn1, 3.950
- C-O: C[O] + O=[C]n1ccnn1, 4.449
- C-N: CO[C]=O + C1=CN=N[N]1, 4.253
- C-H: [CH2]OC(=O)n1ccnn1 + [H], 4.360
- C-H: COC(=O)n1[c]cnn1 + [H], 5.324
- C-H: COC(=O)n1c[c]nn1 + [H], 5.221

**COC(=O)n1cncn1**

- C-O: [CH3] + [O]C(=O)n1cncn1, 3.933
- C-O: C[O] + O=[C]n1cncn1, 4.448
- C-N: CO[C]=O + C1=NC=N[N]1, 4.308
- C-H: [CH2]OC(=O)n1cncn1 + [H], 4.359
- C-H: COC(=O)n1[c]ncn1 + [H], 5.191
- C-H: COC(=O)n1cn[c]n1 + [H], 5.156

**COC(=O)n1nccn1**

- C-O: [CH3] + [O]C(=O)n1nccn1, 3.843
- C-O: C[O] + O=[C]n1nccn1, 4.374
- C-H: [CH2]OC(=O)n1nccn1 + [H], 4.350
- C-H: COC(=O)n1n[c]cn1 + [H], 5.169

**COC(=O)n1ncnn1**

- C-O: [CH3] + [O]C(=O)n1ncnn1, 3.936
- C-O: C[O] + O=[C]n1ncnn1, 4.431
- C-N: CO[C]=O + C1=N[N]N=N1, 4.281
- C-H: [CH2]OC(=O)n1ncnn1 + [H], 4.370
- C-H: COC(=O)n1n[c]nn1 + [H], 5.282

**COC(C)c1cnsn1**

- C-O: [CH3] + CC([O])c1cnsn1, 3.701
- C-C: CO[CH]c1cnsn1 + [CH3], 3.330
- C-C: C[CH]OC + [c]1cnsn1, 4.384
- C-H: [CH2]OC(C)c1cnsn1 + [H], 4.187
- C-H: CO[C](C)c1cnsn1 + [H], 3.669
- C-H: [CH2]C(OC)c1cnsn1 + [H], 4.476
- C-H: COC(C)c1[c]nsn1 + [H], 4.917